Bonds broken and formed (computed, gas phase, 298.15 K, bond dissociation enthalpies in kJ/mol, ±2 kJ/mol):

Cc1cscc1C=O + chloromethane (CCl) → CCc1cscc1C=O + hydrogen chloride (Cl); broken C-H in Cc1cscc1C=O 379, C-Cl in chloromethane (CCl) 350; formed C-C in CCc1cscc1C=O 328, H-Cl in hydrogen chloride (Cl) 431; ΔH 729 - 759 = -30 kJ/mol